## Computed heats of reaction (gas phase, 298.15 K, from a machine-learned potential, ±0.7 kcal/mol)

reaction: heat of reaction (kcal/mol), Gibbs energy of reaction (kcal/mol)
- C#CCC=CC(=O)CC(=O)O + CN (methylamine) ⇌ C#CCC=CC(=O)CC(=O)NC + O (water): -8.8, -8.2
- CC(=O)OC1CCN(S)C1 + C (methane) ⇌ CC (ethane) + O=COC1CCN(S)C1: 10.3, 10.0
- c1ccc(SCc2ccccn2)cc1 + ClCl (chlorine) ⇌ Clc1ccnc(CSc2ccccc2)c1 + Cl (hydrogen chloride): -29.3, -28.7